Calculated positions (pm), a relaxed molecule. Atoms in no particular order

atom	x (pm)	y (pm)	z (pm)
H1	270.0	-262.9	65.0
C2	-261.6	117.8	73.2
C3	283.4	-181.6	136.1
C4	-330.1	28.8	-7.3
C5	-126.9	140.5	46.9
C6	-135.1	-14.2	-137.1
O7	179.2	51.5	204.0
F8	-460.2	6.3	16.8
H9	286.0	-220.8	237.4
H10	138.4	-111.2	-109.2
C11	84.2	96.7	-78.2
H12	-312.7	167.4	154.3
C13	168.4	-25.9	-48.2
C14	-269.5	-38.0	-112.4
H15	-70.8	208.2	109.9
Br16	123.5	152.3	-262.4
H17	274.3	-4.4	-62.6
H18	118.5	179.5	-16.9
C19	-62.8	75.2	-58.0
S20	143.3	-69.9	126.5
H21	-327.3	-106.0	-173.0
H22	374.2	-125.3	115.3
H23	-86.6	-63.9	-220.1

Bonds of each atom but hydrogen, with their lengths:
C2: C4 138.2, C5 139.1, H12 107.9
C3: H1 108.8, H9 108.7, S20 179.4, H22 108.8
C4: C2 138.2, F8 134.2, C14 138.5
C5: C2 139.1, H15 108.2, C19 139.2
C6: C14 138.7, C19 139.6, H23 108.2
O7: S20 148.4
F8: C4 134.2
C11: C13 151.7, Br16 196.4, H18 108.6, C19 149.9
C13: H10 109.1, C11 151.7, H17 109.0, S20 181.9
C14: C4 138.5, C6 138.7, H21 107.9
Br16: C11 196.4
C19: C5 139.2, C6 139.6, C11 149.9
S20: C3 179.4, O7 148.4, C13 181.9

Double bond: O7=S20
Aromatic bonds: C2:C4, C2:C5, C4:C14, C5:C19, C6:C14, C6:C19

SMILES: C[S@@](=O)C[C@@H](Br)c1ccc(F)cc1

Atoms in the order of the SMILES: C3, S20, O7, C13, C11, Br16, C19, C5, C2, C4, F8, C14, C6